## Enthalpies of isomers (calculated, gas phase, 298.15 K)

### C16H28N2O (±1.2 kJ/mol)

isomer: relative enthalpy (kJ/mol)
O=C(N[C@H]1CN[C@@H]2CC[C@H]2C1)C1CCCCCCC1: 28
O=C(N[C@H]1CN[C@H]2CC[C@@H]2C1)C1CCCCCCC1: 23
O=C(N[C@H]1CN[C@@H]2CC[C@@H]2C1)C1CCCCCCC1: 5
O=C(N[C@H]1CN[C@H]2CC[C@H]2C1)C1CCCCCCC1: 0

### C12H22N2OS (±3 kJ/mol)

CN[C@H]1CN[C@]2([C@H](O)C3CCC3)SCC[C@H]12: 65
C=CN(C)C[C@H](C)[C@H]1S[C@H](N)C[C@@H]1C(C)=O: 24
CN(C(=O)[C@H]1CCCSC1)[C@H]1CC[C@@H]1CN: 0

### C6H9FO3S (±0.9 kJ/mol)

CS(=O)(=O)CC(=O)/C=C\CF: 4
CS(=O)(=O)CC(=O)/C=C/CF: 0

### C10H12BF3O4 (±3 kJ/mol)

OB(O)COCOCc1ccc(C(F)(F)F)cc1: 90
CO[C@](O)(Cc1ccc(C(F)(F)F)cc1)B(O)O: 44
OB(O)[C@H](O)[C@H](O)Cc1ccc(C(F)(F)F)cc1: 14
OB(O)C[C@H](O)[C@@H](O)c1ccc(C(F)(F)F)cc1: 0

### C7H12BNO4 (±1 kJ/mol)

C=C[C@H](CC(=O)O)N/C=C/B(O)O: 6
C=C[C@H](CC(=O)O)N/C=C\B(O)O: 0

### C15H16ClN3S (±4 kJ/mol)

Sc1ccc(C[C@H]2C[C@@H]2NCc2cccnn2)cc1Cl: 179
Clc1sccc1CNCCCc1ccc2[nH]cnc2c1: 0

### C5H7N3O2S (±0.9 kJ/mol)

OCNc1sncc1/C=N\O: 12
OCNc1sncc1/C=N/O: 0

### C12H14F3NO (±1.1 kJ/mol)

C/N=C(/COC)Cc1ccc(C(F)(F)F)cc1: 1
C/N=C(\COC)Cc1ccc(C(F)(F)F)cc1: 0